Electron affinities of radicals (calculated, isolated molecules, 298.15 K, from a machine-learned potential, ±0.5 kcal/mol)

radical: anion, electron affinity (kcal/mol)
CSc1cccc([N]C(=O)CCN)c1: CSc1cccc([N-]C(=O)CCN)c1, 67.7
CSc1cccc(NC(=O)[CH]CN)c1: CSc1cccc(NC(=O)[CH-]CN)c1, 45.7
COC[N]OC(C)=O: COC[N-]OC(C)=O, 42.5
[CH2]C(=O)ONCOC: [CH2-]C(=O)ONCOC, 47.0